Calculated geometry and vibrations (gas phase, Å, at the energy minimum)

COC(=O)[C@H]1CNC[C@@H]1/C=N/O, C7H12N2O3

Harmonic vibrations (cm^-1): 20, 31, 83, 109, 137, 158, 178, 206, 244, 282, 350, 376, 394, 406, 425, 574, 671, 690, 744, 782, 870, 883, 908, 940, 950, 958, 977, 1013, 1041, 1055, 1110, 1118, 1148, 1185, 1192, 1213, 1237, 1239, 1275, 1299, 1324, 1333, 1346, 1386, 1412, 1442, 1480, 1481, 1493, 1497, 1508, 1509, 1703, 1779, 3039, 3044, 3055, 3066, 3108, 3120, 3123, 3137, 3148, 3181, 3512, 3844
Zero-point energy: 524 kJ/mol
Entropy at 298.15 K (vibrations below 60 cm^-1 counted as 60): 460.3 J/(mol K)
Rotational constants (GHz): 1.204, 0.667, 0.482

24
C7H12N2O3
C 0.5127 0.6274 0.5899
H 2.1119 -1.4547 -0.5513
H 0.4855 -1.7749 4.1231
C 1.8686 1.1292 -0.0052
O -2.1773 -0.3775 -0.5578
H 2.6830 0.8101 0.6483
N 2.0376 0.4884 -1.3025
C 0.1529 -0.5945 -0.2959
C 1.4264 -0.8251 -1.1207
H -3.2547 1.0755 -1.5786
C -3.3193 0.0204 -1.3256
H 1.4839 0.9850 -1.9911
H -0.1288 -1.4446 0.3198
C -1.0026 -0.2256 -1.1871
O -0.9081 0.1943 -2.3158
H -3.3793 -0.5608 -2.2416
O 0.6715 -0.8609 3.8981
C 0.6366 0.3307 2.0492
H -4.1770 -0.1708 -0.6916
H 1.2299 -1.2950 -2.0804
H 1.9117 2.2120 -0.0957
N 0.4534 -0.8396 2.5122
H 0.9206 1.1386 2.7215
H -0.2391 1.4125 0.4789

COC(=O)[C@H]1CNC[C@@H]1/C=N\O, C7H12N2O3

Harmonic vibrations (cm^-1): 30, 43, 66, 128, 152, 155, 164, 235, 259, 297, 328, 372, 415, 425, 546, 589, 666, 711, 757, 802, 862, 865, 893, 911, 935, 944, 978, 1012, 1044, 1075, 1113, 1127, 1147, 1185, 1190, 1211, 1230, 1244, 1285, 1298, 1324, 1335, 1344, 1375, 1391, 1414, 1480, 1486, 1496, 1500, 1508, 1512, 1699, 1780, 3029, 3054, 3065, 3077, 3117, 3122, 3123, 3146, 3167, 3180, 3502, 3843
Zero-point energy: 525 kJ/mol
Entropy at 298.15 K (vibrations below 60 cm^-1 counted as 60): 456.2 J/(mol K)
Rotational constants (GHz): 1.137, 0.844, 0.557

24
C7H12N2O3
H 1.4874 2.0770 0.7695
H 0.4107 0.0817 2.5852
H 0.4099 0.9985 -1.0436
N 1.1987 0.5372 2.1380
O 0.1213 -1.5211 -2.2144
H 2.9096 -0.0444 1.1103
C -3.3808 0.7344 -0.5986
H 0.4470 -1.5940 0.2811
C 0.6813 1.4224 1.1033
C 1.9599 -1.0643 -1.0913
H -3.6252 -0.3081 -0.7841
H 3.0392 -0.9768 -1.0432
C 1.1197 -0.7545 0.1038
H -0.0757 -1.8225 -3.1038
C 0.2480 0.5155 -0.0836
N 1.5245 -1.4400 -2.2311
O -1.9724 0.9460 -0.7459
H -3.7009 1.0012 0.4053
C 1.9378 -0.4669 1.3802
H -3.8498 1.3769 -1.3345
O -1.6650 -0.5841 0.8668
C -1.2116 0.1978 0.0654
H 2.1120 -1.3564 1.9806
H -0.1256 2.0447 1.4849

COC(=O)[C@H]1CNC[C@H]2CCCCCC[C@H]21, C13H23NO2

Harmonic vibrations (cm^-1): 37, 65, 73, 102, 132, 157, 170, 186, 202, 236, 254, 286, 300, 314, 337, 346, 374, 420, 439, 475, 486, 516, 550, 581, 706, 718, 750, 781, 806, 829, 852, 874, 915, 922, 933, 964, 968, 989, 1009, 1040, 1046, 1057, 1067, 1080, 1099, 1142, 1143, 1155, 1173, 1176, 1184, 1185, 1199, 1214, 1228, 1230, 1245, 1266, 1289, 1296, 1299, 1319, 1327, 1329, 1337, 1361, 1364, 1376, 1384, 1391, 1398, 1401, 1409, 1418, 1440, 1479, 1484, 1488, 1492, 1495, 1496, 1496, 1505, 1509, 1513, 1515, 1521, 1786, 2934, 2967, 3013, 3016, 3019, 3024, 3027, 3036, 3039, 3047, 3055, 3060, 3063, 3064, 3066, 3069, 3071, 3078, 3090, 3104, 3144, 3177, 3538
Zero-point energy: 931 kJ/mol
Entropy at 298.15 K (vibrations below 60 cm^-1 counted as 60): 516.4 J/(mol K)
Rotational constants (GHz): 0.697, 0.414, 0.302

39
C13H23NO2
C 2.1356 -0.7443 -1.9626
H 0.0749 -0.8759 0.8729
H 2.3327 -2.8372 -1.5199
C -2.3214 0.5057 -1.1845
O -0.0874 2.5225 2.7114
C 0.2344 -2.4225 -1.4056
H -1.7173 1.1774 -1.8154
H 2.8729 0.6996 -0.5852
H -2.0628 -1.2792 -0.0698
C 1.6143 -2.1819 -2.0187
H 1.9479 -0.0264 4.3872
C -1.9897 1.8688 0.7673
C -0.8214 -1.3857 -1.8149
H -0.3873 -0.6765 -2.5234
H 0.4221 1.2377 -1.2379
H -1.8055 0.0980 1.9278
O 0.5362 0.3895 3.0125
C -0.3797 -0.0426 0.3363
C 1.4589 0.8599 4.0000
H 1.6258 -0.1308 -2.7096
H -2.5067 2.4345 1.5400
H 3.1807 -0.7734 -2.2775
H 0.9319 1.3860 4.7916
H -1.6403 -1.8703 -2.3500
H 1.5990 -2.4898 -3.0676
H -0.0951 -3.4239 -1.6846
C -1.4230 -0.6030 -0.6473
H -3.6079 1.9086 -0.4650
H -1.3420 2.5714 0.2239
C 0.7624 0.7565 -0.3172
C -1.1355 0.7828 1.3994
C 2.0559 -0.0237 -0.6115
H 1.0305 1.5789 0.3507
N -2.9704 1.2186 -0.0923
C -0.1948 1.3556 2.4268
H -3.0906 0.0677 -1.8221
H 2.2505 -0.7258 0.2053
H 2.1840 1.5330 3.5493
H 0.3285 -2.4397 -0.3195

COC(=O)[C@H]1CNCC[C@H]2CCC[C@H]21, C11H19NO2

Harmonic vibrations (cm^-1): 44, 66, 71, 113, 157, 175, 194, 226, 238, 261, 322, 337, 347, 383, 440, 463, 494, 547, 572, 628, 687, 730, 780, 818, 854, 861, 890, 902, 914, 938, 968, 971, 1013, 1018, 1032, 1037, 1052, 1083, 1118, 1143, 1169, 1173, 1185, 1199, 1206, 1213, 1226, 1247, 1262, 1271, 1288, 1313, 1331, 1333, 1340, 1343, 1357, 1367, 1375, 1381, 1398, 1403, 1444, 1478, 1479, 1491, 1494, 1496, 1498, 1507, 1509, 1510, 1518, 1785, 2958, 2968, 3008, 3026, 3037, 3041, 3044, 3056, 3063, 3067, 3068, 3073, 3093, 3095, 3105, 3107, 3144, 3176, 3539
Zero-point energy: 778 kJ/mol
Entropy at 298.15 K (vibrations below 60 cm^-1 counted as 60): 476.6 J/(mol K)
Rotational constants (GHz): 1.035, 0.526, 0.416

33
C11H19NO2
H -0.4031 -1.2737 -3.2632
C -0.4036 -0.8544 4.1918
N 0.6538 2.5057 -0.6211
O 1.4873 0.0740 2.6547
C -1.0786 1.2625 -1.8894
H -1.9681 -0.6200 -1.5935
H 1.7776 0.7157 -0.3257
H -1.7981 1.7910 -1.2592
H 1.3731 -1.3883 0.1032
C -0.6132 -0.4989 0.0471
C -0.0350 0.6720 0.8656
H 0.2747 -1.6975 4.0873
H 0.9683 -2.9558 -1.7030
C 0.3634 0.1364 2.2219
H 0.9770 1.5351 -2.4876
O -0.7084 -0.2979 2.9094
H 1.3978 3.1804 -0.7316
C -0.9711 -0.1964 -1.4412
H -1.3536 -1.1745 4.6041
H 0.1399 -2.4233 0.8002
H 0.9559 -0.5859 -2.3776
C 0.2006 2.0882 -1.9399
H 0.0588 -0.1053 4.8293
H -0.0056 2.9946 -2.5099
H -1.4991 1.2517 -2.8986
H -0.7735 -2.9070 -1.4321
C 1.1329 1.4176 0.2216
C -0.0164 -1.0699 -2.2645
H -0.8285 1.4032 1.0351
C 0.1432 -2.3138 -1.3982
H -1.5289 -0.7967 0.5578
C 0.3367 -1.7164 -0.0055
H 1.7435 1.8477 1.0127

COC(=O)[C@H]1CNCC[C@H]2CCC[C@@H]21, C11H19NO2

Harmonic vibrations (cm^-1): 31, 58, 83, 120, 143, 156, 169, 230, 239, 267, 308, 328, 353, 397, 424, 471, 520, 548, 562, 640, 661, 735, 778, 828, 851, 865, 871, 897, 930, 938, 951, 975, 1010, 1029, 1044, 1058, 1076, 1102, 1113, 1116, 1154, 1186, 1188, 1200, 1210, 1217, 1222, 1245, 1252, 1272, 1284, 1304, 1318, 1324, 1329, 1342, 1348, 1359, 1373, 1385, 1403, 1420, 1428, 1478, 1482, 1487, 1495, 1496, 1496, 1503, 1509, 1510, 1516, 1792, 2936, 2978, 2988, 3018, 3023, 3027, 3036, 3053, 3062, 3065, 3076, 3078, 3090, 3094, 3099, 3109, 3144, 3174, 3563
Zero-point energy: 778 kJ/mol
Entropy at 298.15 K (vibrations below 60 cm^-1 counted as 60): 478.5 J/(mol K)
Rotational constants (GHz): 1.027, 0.521, 0.384

33
C11H19NO2
C -0.1719 -0.9653 -2.7630
C -0.4644 -0.0030 -0.5739
O -0.1997 2.2197 2.3464
H -1.5628 2.0304 3.9007
H -1.0611 -1.6031 -2.7463
C 0.2441 0.7852 0.5210
H -1.2178 -0.6177 -0.0816
H 0.7675 1.6407 0.0816
C -1.1622 0.9012 -1.6217
H 2.2279 -0.0252 0.7032
H 0.3139 1.0789 -3.2029
C 0.5850 -2.3268 -0.7415
H 1.0745 -3.0063 -1.4451
H 2.4303 -2.1783 0.3443
H 1.5127 0.4685 2.2287
C 1.2986 -0.0328 1.2862
O -1.9591 1.1357 1.4785
H -1.0084 1.9609 -1.4142
H -0.5025 3.4679 3.8982
H 1.2906 -3.3570 0.9973
C 1.3666 -2.3595 0.5636
C -1.1038 2.8029 3.2889
C -0.5775 0.4881 -2.9797
H -2.2376 0.7310 -1.6006
H -1.8852 3.3550 2.7729
H -0.4224 -2.7131 -0.5651
C -0.7779 1.3689 1.4740
H 1.4546 -0.4938 -1.4645
H -1.2773 0.6274 -3.8021
C 0.4584 -0.9458 -1.3712
N 0.8716 -1.4018 1.5496
H 1.1922 -1.6802 2.4644
H 0.5030 -1.3527 -3.5262

COC(=O)[C@H]1CNCC[C@@H]2CCC[C@@H]21, C11H19NO2

Harmonic vibrations (cm^-1): 14, 40, 77, 104, 156, 159, 201, 225, 232, 260, 301, 326, 344, 381, 400, 428, 506, 537, 558, 601, 711, 751, 758, 799, 863, 870, 882, 891, 935, 944, 977, 987, 1014, 1021, 1028, 1048, 1052, 1085, 1100, 1133, 1150, 1173, 1185, 1195, 1200, 1215, 1227, 1248, 1254, 1262, 1303, 1314, 1332, 1345, 1347, 1350, 1358, 1362, 1372, 1382, 1397, 1401, 1416, 1477, 1481, 1484, 1491, 1492, 1495, 1497, 1508, 1513, 1516, 1783, 3007, 3016, 3019, 3022, 3026, 3036, 3040, 3043, 3052, 3063, 3065, 3078, 3085, 3093, 3096, 3104, 3146, 3179, 3524
Zero-point energy: 777 kJ/mol
Entropy at 298.15 K (vibrations below 60 cm^-1 counted as 60): 480.7 J/(mol K)
Rotational constants (GHz): 0.921, 0.551, 0.387

33
C11H19NO2
C 0.5285 1.2587 1.1598
O -1.3789 -1.7807 -1.9540
H 1.9298 -1.0846 3.2977
H -0.2527 3.3730 -0.5027
H -0.6985 -1.2225 0.2410
H -1.3785 1.9250 1.9311
H -1.1345 1.4509 -1.7999
C -0.5348 2.3513 1.3805
H -1.9479 3.2756 -0.0247
H 1.0276 0.9767 -0.9291
H -0.3627 -0.2730 2.4039
C 0.2208 0.6759 -0.2560
C -1.0628 1.3869 -0.7143
H -2.6988 -2.5583 -3.2636
H 2.6559 -0.1690 1.9922
N 1.6148 -1.8622 1.4237
H -1.9370 0.8345 -0.3558
C -0.9996 2.7402 -0.0180
C -1.7155 -2.1051 -3.3080
C 1.7496 -0.7043 2.2915
H 1.5089 1.7403 1.1100
O 0.5455 -0.9345 -2.7388
C 0.5792 0.2799 2.3265
C -0.1872 -1.1743 -1.8108
H 1.4505 -2.5476 -0.5058
H -1.7321 -1.2054 -3.9178
H 0.8685 -2.4562 1.7607
H 2.2769 -1.0135 -0.3504
H 0.6589 0.8717 3.2437
H -0.1512 3.1856 1.9665
H -0.9890 -2.7994 -3.7215
C 1.4231 -1.5887 0.0143
C 0.1232 -0.8469 -0.3719